Enthalpies of isomers of C11H21NO4S2 (computed, isolated molecules, 298.15 K, machine-learned potential, ±0.3 kcal/mol):

isomer: relative enthalpy (kcal/mol)
- CCO[C@H]1CC[C@](OC)(S(N)(=O)=O)[C@@H]2SCC[C@H]12: 0.0
- CCO[C@H]1CC[C@](OC)(S(N)(=O)=O)[C@H]2SCC[C@H]21: 1.3
- CCO[C@H]1CC[C@@](OC)(S(N)(=O)=O)[C@H]2SCC[C@@H]21: 1.8
- CCO[C@H]1CC[C@](OC)(S(N)(=O)=O)[C@@H]2SCC[C@@H]12: 1.9